# Calculated bond strengths (gas phase, 298.15 K, some bonds left out, machine-learned potential, ±2 kJ/mol)

## CP(C)C(=O)CC(=O)O

| bond | radicals formed | bond dissociation enthalpy (kJ/mol) |
| --- | --- | --- |
| O-H | CP(C)C(=O)CC([O])=O + hydrogen atom ([H]) | 463.2 |
| C-O | CP(C)C(=O)C[C]=O + hydroxyl radical ([OH]) | 459.5 |
| C-H | [CH2]P(C)C(=O)CC(=O)O + hydrogen atom ([H]) | 407.7 |
| C-H | CP(C)C(=O)[CH]C(=O)O + hydrogen atom ([H]) | 380.3 |
| C-C | [CH2]C(=O)P(C)C + O=[C]O | 355.8 |
| C-P | methyl radical ([CH3]) + C[P]C(=O)CC(=O)O | 307.9 |
| C-C | CP(C)[C]=O + [CH2]C(=O)O | 298.4 |
| C-P | C[P]C + O=[C]CC(=O)O | 273.9 |

## CS(=O)(=O)C(=O)CC(=O)C(F)(F)F

| bond | radicals formed | bond dissociation enthalpy (kJ/mol) |
| --- | --- | --- |
| C-F | CS(=O)(=O)C(=O)CC(=O)[C](F)F + fluorine atom ([F]) | 483.0 |
| C-H | [CH2]S(=O)(=O)C(=O)CC(=O)C(F)(F)F + hydrogen atom ([H]) | 442.2 |
| C-H | CS(=O)(=O)C(=O)[CH]C(=O)C(F)(F)F + hydrogen atom ([H]) | 395.4 |
| C-C | CS(=O)(=O)C(=O)C[C]=O + F[C](F)F | 348.0 |
| C-C | [CH2]C(=O)S(C)(=O)=O + O=[C]C(F)(F)F | 324.7 |
| C-S | methyl radical ([CH3]) + O=C(CC(=O)C(F)(F)F)[S](=O)=O | 293.2 |
| C-S | C[S](=O)=O + O=[C]CC(=O)C(F)(F)F | 243.0 |

## CS(=O)(=O)C(=O)CC(=O)C(F)F

| bond | radicals formed | bond dissociation enthalpy (kJ/mol) |
| --- | --- | --- |
| C-F | CS(=O)(=O)C(=O)CC(=O)[CH]F + fluorine atom ([F]) | 446.3 |
| C-H | [CH2]S(=O)(=O)C(=O)CC(=O)C(F)F + hydrogen atom ([H]) | 442.5 |
| C-H | CS(=O)(=O)C(=O)[CH]C(=O)C(F)F + hydrogen atom ([H]) | 393.7 |
| C-H | CS(=O)(=O)C(=O)CC(=O)[C](F)F + hydrogen atom ([H]) | 390.3 |
| C-C | CS(=O)(=O)C(=O)C[C]=O + F[CH]F | 342.8 |
| C-C | [CH2]C(=O)S(C)(=O)=O + O=[C]C(F)F | 324.8 |
| C-S | methyl radical ([CH3]) + O=C(CC(=O)[S](=O)=O)C(F)F | 291.2 |
| C-S | C[S](=O)=O + O=[C]CC(=O)C(F)F | 244.8 |

## CS(=O)(=O)C(=O)CC(=O)CC#N

| bond | radicals formed | bond dissociation enthalpy (kJ/mol) |
| --- | --- | --- |
| C-C | [CH2]C(=O)CC(=O)S(C)(=O)=O + [C]#N | 469.6 |
| C-H | [CH2]S(=O)(=O)C(=O)CC(=O)CC#N + hydrogen atom ([H]) | 441.2 |
| C-H | CS(=O)(=O)C(=O)[CH]C(=O)CC#N + hydrogen atom ([H]) | 392.9 |
| C-H | CS(=O)(=O)C(=O)CC(=O)[CH]C#N + hydrogen atom ([H]) | 377.9 |
| C-C | [CH2]C(=O)S(C)(=O)=O + N#CC[C]=O | 326.9 |
| C-C | CS(=O)(=O)C(=O)C[C]=O + [CH2]C#N | 317.8 |
| C-S | methyl radical ([CH3]) + N#CCC(=O)CC(=O)[S](=O)=O | 290.2 |
| C-S | C[S](=O)=O + N#CCC(=O)C[C]=O | 244.3 |